# Conformers (calculated, isolated molecules, atoms numbered as in the SMILES, hydrogens last, from a machine-learned potential, ±0.1 kcal/mol)

## CCO[C@@H]1CC[C@@](/C=N\O)(OC)[C@H]2CCOCCC[C@@H]12

| conformer | shape | energy above the lowest (kcal/mol) |
| --- | --- | --- |
| 1 | C1-C2-O3-C4 -179°; C2-O3-C4-C5 -81°; C6-C7-C8-N9 -151°; C8-N9-O10-H32 179°; C6-C7-O11-C12 178°; O3 on C4 equatorial; C8 on C7 axial; O11 on C7 equatorial; C14 on C13 axial; C19 on C20 equatorial | 0.00 |
| 2 | C1-C2-O3-C4 -177°; C2-O3-C4-C5 -78°; C6-C7-C8-N9 31°; C8-N9-O10-H32 -179°; C6-C7-O11-C12 -64°; O3 on C4 equatorial; C8 on C7 axial; O11 on C7 equatorial; C14 on C13 axial; C19 on C20 equatorial | 0.54 |
| 3 | C1-C2-O3-C4 -83°; C2-O3-C4-C5 -84°; C6-C7-C8-N9 63°; C8-N9-O10-H32 -179°; C6-C7-O11-C12 -171°; O3 on C4 equatorial; C8 on C7 axial; O11 on C7 equatorial; C14 on C13 axial; C19 on C20 equatorial | 0.54 |
| 4 | C1-C2-O3-C4 111°; C2-O3-C4-C5 -70°; C6-C7-C8-N9 -151°; C8-N9-O10-H32 179°; C6-C7-O11-C12 -179°; O3 on C4 equatorial; C8 on C7 axial; O11 on C7 equatorial; C14 on C13 axial; C19 on C20 equatorial | 0.83 |

## COC(=O)c1cccc(C(C)(C)C)n1

| conformer | shape | energy above the lowest (kcal/mol) |
| --- | --- | --- |
| 1 | C1-O2-C3-O4 0°; O2-C3-C5-C6 -180°; C8-C9-C10-C11 -2° | 0.00 |
| 2 | C1-O2-C3-O4 0°; O2-C3-C5-C6 -179°; C8-C9-C10-C11 60° | 0.83 |
| 3 | C1-O2-C3-O4 0°; O2-C3-C5-C6 0°; C8-C9-C10-C11 0° | 1.11 |
| 4 | C1-O2-C3-O4 0°; O2-C3-C5-C6 -1°; C8-C9-C10-C11 60° | 1.98 |

## CC(=O)NC[P@@](C)N/C(=C/c1nnon1)C(N)=O

| conformer | shape | energy above the lowest (kcal/mol) |
| --- | --- | --- |
| 1 | C1-C2-N4-C5 -180°; C2-N4-C5-P6 103°; N4-C5-P6-C7 -58°; C5-P6-N8-C9 85°; P6-N8-C9-C10 37°; hydrogen bond N4-H···O18 2.20 Å; hydrogen bond N8-H···O18 2.07 Å; hydrogen bond N17-H···N12 1.89 Å | 0.00 |
| 2 | C1-C2-N4-C5 -171°; C2-N4-C5-P6 94°; N4-C5-P6-C7 -166°; C5-P6-N8-C9 99°; P6-N8-C9-C10 13°; hydrogen bond N17-H···O3 1.89 Å | 0.28 |
| 3 | C1-C2-N4-C5 178°; C2-N4-C5-P6 102°; N4-C5-P6-C7 -58°; C5-P6-N8-C9 77°; P6-N8-C9-C10 40°; hydrogen bond N4-H···O18 2.12 Å | 1.11 |
| 4 | C1-C2-N4-C5 -178°; C2-N4-C5-P6 -98°; N4-C5-P6-C7 -47°; C5-P6-N8-C9 91°; P6-N8-C9-C10 12°; hydrogen bond N17-H···O3 1.95 Å | 3.26 |
| 5 | C1-C2-N4-C5 180°; C2-N4-C5-P6 -97°; N4-C5-P6-C7 -50°; C5-P6-N8-C9 87°; P6-N8-C9-C10 11°; hydrogen bond N17-H···O3 1.98 Å | 3.32 |